Calculated proton affinities (gas phase, 298.15 K, from a machine-learned potential, ±0.5 kcal/mol)

**COCOCOc1ccccc1**

ion formed,atom,proton affinity (kcal/mol)
C[OH+]COCOc1ccccc1,O,202.1
COCOC[OH+]c1ccccc1,O,201.0
COC[OH+]COc1ccccc1,O,193.8

**COCOCS**

ion formed,atom,proton affinity (kcal/mol)
C[OH+]COCS,O,196.8
COCOC[SH2+],S,192.3
COC[OH+]CS,O,190.8

**COCOCc1ccc(C#N)cc1**

ion formed,atom,proton affinity (kcal/mol)
COCOCc1ccc(C#[NH+])cc1,N,197.9
C[OH+]COCc1ccc(C#N)cc1,O,194.6
COC[OH+]Cc1ccc(C#N)cc1,O,191.0

**COCOCc1ccc(C(F)(F)F)cc1**

ion formed,atom,proton affinity (kcal/mol)
C[OH+]COCc1ccc(C(F)(F)F)cc1,O,197.1
COC[OH+]Cc1ccc(C(F)(F)F)cc1,O,193.1

**CP(C)COCOCC(=O)O**

ion formed,atom,proton affinity (kcal/mol)
C[PH+](C)COCOCC(=O)O,P,233.2
CP(C)C[OH+]COCC(=O)O,O,209.9

**CP(C)COCOCC=O**

ion formed,atom,proton affinity (kcal/mol)
C[PH+](C)COCOCC=O,P,232.0
CP(C)C[OH+]COCC=O,O,208.2
CP(C)COC[OH+]CC=O,O,197.1

**CP(C)COCOCCO**

ion formed,atom,proton affinity (kcal/mol)
C[PH+](C)COCOCCO,P,232.7
CP(C)C[OH+]COCCO,O,213.7
CP(C)COCOCC[OH2+],O,209.7
CP(C)COC[OH+]CCO,O,202.1

**CP(C)COCOCF**

ion formed,atom,proton affinity (kcal/mol)
C[PH+](C)COCOCF,P,228.6
CP(C)C[OH+]COCF,O,196.9

**CP(C)COCOCc1ccncc1**

ion formed,atom,proton affinity (kcal/mol)
CP(C)COCOCc1cc[nH+]cc1,N,231.6
C[PH+](C)COCOCc1ccncc1,P,230.4
CP(C)COC[OH+]Cc1ccncc1,O,206.2
CP(C)C[OH+]COCc1ccncc1,O,200.9

**CS(=O)(=O)COCOCCCO**

ion formed,atom,proton affinity (kcal/mol)
CS(=O)(=O)COCOCCC[OH2+],O,218.9

**CS(=O)(=O)COCOCF**

ion formed,atom,proton affinity (kcal/mol)
CS(=O)(=[OH+])COCOCF,O,199.2
CS(=O)(=O)C[OH+]COCF,O,186.6

**CS(=O)COCOCc1cccs1**

ion formed,atom,proton affinity (kcal/mol)
CS(=[OH+])COCOCc1cccs1,O,224.3